Geometry, calculated (isolated molecules, Å, at the energy minimum)

CC(C)[C@H]1CCC[C@@H]1ON=O, C8H15NO2:

26
CC(C)[C@H]1CCC[C@@H]1ON=O
C -2.512 0.597 -0.663
H -0.657 -0.671 0.971
H -1.164 -2.011 -0.955
C 2.024 -1.057 -0.477
H 2.340 -0.643 -1.437
C -0.257 -0.273 0.032
H 1.526 1.021 -0.012
C 1.015 -2.178 -0.714
H -1.449 1.607 1.684
C -0.265 -1.400 -1.009
H -1.616 2.888 0.483
H -0.213 -0.973 -2.016
N 2.260 1.004 2.146
C -1.029 2.013 0.762
H -0.616 1.393 -1.247
H -0.015 2.348 0.979
O 1.491 -0.091 1.704
C -1.068 0.965 -0.344
H -2.985 0.132 0.205
H -2.581 -0.101 -1.497
H -3.088 1.485 -0.920
H 0.888 -2.767 0.196
H 2.916 -1.358 0.068
C 1.238 0.013 0.286
O 2.509 0.910 3.290
H 1.306 -2.854 -1.515

Rotational constants (GHz): 1.368, 0.843, 0.565

CC(C)[C@H]1CCC[C@H]1S(C)(=O)=O, C9H18O2S:

30
CC(C)[C@H]1CCC[C@H]1S(C)(=O)=O
O -0.978 -2.093 -1.117
H -2.315 2.568 -1.810
H 1.190 -3.307 1.352
H -0.284 2.249 1.520
H -0.144 -0.301 -2.634
H 1.445 -3.376 -0.426
H -1.291 0.876 -3.253
C -0.996 1.004 -1.116
C -1.559 2.421 -1.040
C 0.782 0.475 2.259
H -1.799 0.301 -0.885
C -0.264 1.172 1.365
C 1.644 -0.380 1.311
H -1.259 0.784 1.578
H 0.933 1.505 -0.381
C 0.715 -3.331 0.378
H 2.552 0.157 1.035
H -2.017 2.628 -0.075
H 0.322 1.405 -2.782
C 0.118 0.831 -0.084
C -0.493 0.723 -2.527
H 0.035 -4.178 0.311
H 1.957 -1.321 1.758
S -0.329 -1.917 0.152
H 1.401 1.191 2.796
O -1.124 -1.766 1.340
H 0.288 -0.154 2.995
H 1.421 -0.776 -0.846
H -0.768 3.157 -1.206
C 0.816 -0.544 0.032

Rotational constants (GHz): 1.140, 0.741, 0.560